Deprotonation enthalpies (computed, gas phase, 298.15 K, machine-learned potential, ±2 kJ/mol)

**COc1cccnc1CO**

ion formed: atom | deprotonation enthalpy (kJ/mol)
- COc1cccnc1C[O-]: O | 1561.2

**CC(C)c1cccc(OCC(=O)O)c1**

- CC(C)c1cccc(OCC(=O)[O-])c1: O | 1403.2
- CC(C)c1cccc(O[CH-]C(=O)O)c1: C | 1502.6

**C=CC(C#N)OC(=O)CS(C)(=O)=O**

- C=CC(C#N)OC(=O)[CH-]S(C)(=O)=O: C | 1382.5
- C=C[C-](C#N)OC(=O)CS(C)(=O)=O: C | 1437.1
- C=CC(C#N)OC(=O)CS([CH2-])(=O)=O: C | 1476.5

**CS(=O)(=O)c1cc(C(N)=O)oc1C(=O)O**

- CS(=O)(=O)c1cc(C(N)=O)oc1C(=O)[O-]: O | 1336.6
- [CH2-]S(=O)(=O)c1cc(C(N)=O)oc1C(=O)O: C | 1424.9
- CS(=O)(=O)c1cc(C([NH-])=O)oc1C(=O)O: N | 1439.1

**COC(=O)C(C)N=O**

- COC(=O)[C-](C)N=O: C | 1378.9